# Computed reaction enthalpies from bond strengths (gas phase, 298.15 K, bond dissociation enthalpies in kcal/mol, machine-learned potential, ±0.5 kcal/mol)

CN1CCC(C(N)=O)C1 + BrBr -> NC(=O)C1CCN(Br)C1 + CBr; broken N-C in CN1CCC(C(N)=O)C1 79.6, Br-Br in BrBr 46.0; formed N-Br in NC(=O)C1CCN(Br)C1 46.4, C-Br in CBr 70.2; ΔH 125.6 - 116.6 = 9.0 kcal/mol

CN1CCC(C=O)C1 + S -> O=CC1CCN(S)C1 + C; broken N-C in CN1CCC(C=O)C1 77.8, S-H in S 90.9; formed N-S in O=CC1CCN(S)C1 59.7, C-H in C 104.7; ΔH 168.7 - 164.4 = 4.3 kcal/mol

CN1CCC(N)C1 + Br -> CN1CCC(Br)C1 + N; broken C-N in CN1CCC(N)C1 84.9, Br-H in Br 87.2; formed C-Br in CN1CCC(Br)C1 68.9, N-H in N 107.2; ΔH 172.1 - 176.1 = -4.0 kcal/mol